## Computed reaction enthalpies from bond strengths (isolated molecules, 298.15 K, bond dissociation enthalpies in kJ/mol, ±2 kJ/mol)

O=[N+]([O-])c1nc(Cc2ccccc2)co1 + S (hydrogen sulfide) -> Sc1nc(Cc2ccccc2)co1 + O=[NH+][O-]
Broken: C-N in O=[N+]([O-])c1nc(Cc2ccccc2)co1 287.4, S-H in S (hydrogen sulfide) 380.5
Formed: C-S in Sc1nc(Cc2ccccc2)co1 387.4, N-H in O=[NH+][O-] 294.5
ΔH = 667.9 - 681.9 = -14.0 kJ/mol

OCc1nc(Cl)co1 + C (methane) -> Cc1coc(CO)n1 + Cl (hydrogen chloride)
Broken: C-Cl in OCc1nc(Cl)co1 419.5, C-H in C (methane) 438.0
Formed: C-C in Cc1coc(CO)n1 469.6, Cl-H in Cl (hydrogen chloride) 431.1
ΔH = 857.5 - 900.7 = -43.2 kJ/mol